## Calculated geometry and vibrations (isolated molecules, Å, at the energy minimum)

### CS(=O)(=O)/C(O)=C/C(=O)CCl, C5H7ClO4S

Harmonic vibrations (cm^-1): 18, 40, 82, 110, 129, 185, 195, 256, 270, 276, 332, 397, 428, 485, 510, 563, 609, 663, 766, 811, 836, 847, 882, 923, 956, 978, 982, 1125, 1164, 1196, 1241, 1289, 1352, 1394, 1402, 1438, 1457, 1463, 1465, 1631, 1694, 3064, 3086, 3168, 3170, 3185, 3245, 3250
Zero-point energy: 329 kJ/mol
Entropy at 298.15 K (vibrations below 60 cm^-1 counted as 60): 456.2 J/(mol K)
Rotational constants (GHz): 1.538, 0.437, 0.371

18
CS(=O)(=O)/C(O)=C/C(=O)CCl C5H7ClO4S
H -0.74 3.77 -1.22
C 0.08 -1.84 0.78
O -1.07 -2.24 0.57
O 1.48 2.06 -0.59
H 1.54 -0.21 0.45
H -1.95 2.45 -1.18
H -1.04 2.88 0.30
C -1.01 2.81 -0.78
Cl 2.67 -2.66 1.14
S 0.27 1.70 -1.25
O -1.53 -0.15 -0.84
C 0.55 -0.57 0.25
H -1.71 -1.02 -0.40
C -0.29 0.16 -0.52
H 0.93 -2.29 2.67
C 0.97 -2.68 1.66
H 0.62 -3.70 1.64
O 0.23 1.53 -2.67

### ClCCCCc1ccccc1, C10H13Cl

Harmonic vibrations (cm^-1): 30, 37, 52, 113, 174, 213, 245, 343, 361, 411, 466, 508, 578, 629, 681, 712, 753, 761, 818, 829, 860, 915, 929, 988, 1000, 1005, 1019, 1026, 1051, 1059, 1100, 1113, 1148, 1173, 1199, 1217, 1234, 1252, 1310, 1329, 1337, 1350, 1361, 1376, 1415, 1480, 1487, 1493, 1495, 1501, 1534, 1632, 1654, 3025, 3031, 3037, 3069, 3083, 3087, 3095, 3149, 3167, 3170, 3185, 3195, 3207
Zero-point energy: 540 kJ/mol
Entropy at 298.15 K (vibrations below 60 cm^-1 counted as 60): 435.0 J/(mol K)
Rotational constants (GHz): 2.468, 0.362, 0.356

24
ClCCCCc1ccccc1 C10H13Cl
H -0.26 -2.77 -2.09
H 1.34 -2.10 0.42
C 0.58 -1.85 -0.33
C 1.30 2.63 0.30
C 0.36 3.30 -0.48
H 2.28 3.05 0.43
C -0.31 0.88 0.76
C -0.91 2.76 -0.64
H -1.50 -1.33 -0.39
C -0.66 -0.45 1.38
C -0.75 -1.58 0.36
H -1.65 3.28 -1.24
H 0.08 -0.70 2.14
H -1.09 -2.49 0.86
C 0.51 -2.96 -1.36
H 0.92 -0.95 -0.84
H 1.46 -3.09 -1.87
H -1.62 -0.36 1.90
H -2.23 1.14 -0.15
H 1.69 0.92 1.52
C 0.96 1.43 0.91
C -1.24 1.56 -0.03
Cl 0.13 -4.54 -0.61
H 0.62 4.24 -0.96

### OOC/C=C\[SiH3], C3H8O2Si

Harmonic vibrations (cm^-1): 89, 146, 171, 252, 277, 320, 326, 448, 608, 625, 677, 728, 817, 852, 924, 941, 975, 995, 1006, 1031, 1080, 1200, 1285, 1378, 1397, 1405, 1468, 1654, 2210, 2245, 2270, 3042, 3096, 3133, 3154, 3726
Zero-point energy: 275 kJ/mol
Entropy at 298.15 K (vibrations below 60 cm^-1 counted as 60): 357.6 J/(mol K)
Rotational constants (GHz): 3.914, 2.253, 1.707

14
OOC/C=C\[SiH3] C3H8O2Si
C 0.39 1.02 -0.82
H 0.74 -0.57 2.18
H -1.39 -1.47 -0.51
H 1.00 -0.46 -2.26
Si -0.52 0.04 1.72
C -0.28 1.24 0.32
H 0.50 1.82 -1.55
O 0.49 -1.39 -0.50
H -1.50 -1.02 1.38
H 2.09 -0.28 -0.88
H -1.11 0.81 2.84
C 1.04 -0.28 -1.18
O -0.75 -1.71 -1.19
H -0.69 2.24 0.45